Geometry (computed, isolated molecules, Å, at the energy minimum)

CS(=O)(=O)c1nnc([N+](=O)[O-])n1C(F)(F)F, C4H3F3N4O4S

Rotational constants (GHz): 0.884, 0.397, 0.312

19
C4H3F3N4O4S
N 0.261 2.940 1.347
H -0.572 -3.045 1.059
N -0.047 0.914 -0.072
O 0.849 -1.868 -1.923
F -0.389 0.730 -2.286
C 0.257 -0.407 0.160
N 0.963 0.696 1.889
O -0.818 3.419 1.031
O 1.185 3.498 1.901
C -0.615 1.521 -1.261
O -1.520 -1.699 -1.193
F -1.907 1.706 -1.127
H 1.159 -3.107 0.585
C 0.432 1.527 1.055
H -0.064 -4.020 -0.356
C 0.131 -3.128 0.238
S -0.130 -1.807 -0.889
N 0.845 -0.552 1.314
F -0.022 2.682 -1.473

CS(=O)(=O)c1nnc2cccc(N)c2c1COc1cccnc1, C15H14N4O3S

Rotational constants (GHz): 0.300, 0.244, 0.177

37
C15H14N4O3S
C -1.510 3.698 -1.253
H 3.666 -0.978 -2.605
C -1.853 1.040 -0.856
O 0.826 -3.029 -2.325
N 2.609 -0.187 0.971
H -1.609 -2.189 -0.418
C 0.208 -0.585 1.320
C -0.850 -0.616 2.296
C 0.699 0.255 3.978
H -1.391 4.765 -1.385
O 0.960 -0.763 -3.304
C 3.173 -1.943 -2.626
H 3.576 -2.608 -1.870
C 1.501 -0.170 1.765
C -0.933 1.436 -1.814
C 1.733 0.269 3.086
H 0.848 0.580 4.998
H -0.058 3.165 -2.739
H -2.726 -1.105 2.799
H 2.731 0.583 3.346
H -3.286 1.697 0.597
C -2.562 2.008 -0.147
C -0.764 2.804 -2.006
N -2.404 3.314 -0.336
O -2.158 -0.264 -0.553
N -2.092 -1.178 2.020
C -0.573 -0.192 3.582
H -0.370 0.725 -2.402
H -0.989 -1.371 -1.846
N 2.529 -0.665 -0.230
H 3.225 -2.397 -3.614
H -2.518 -0.857 1.162
H -1.373 -0.219 4.311
C -1.166 -1.264 -0.780
S 1.447 -1.736 -2.363
C 0.125 -0.974 -0.044
C 1.332 -1.050 -0.715

CS(=O)(=O)c1nncc([C@@H](F)CO)c1F, C7H8F2N2O3S

Rotational constants (GHz): 1.136, 0.327, 0.295

23
C7H8F2N2O3S
H -0.465 1.685 2.504
C 0.064 0.578 -0.233
C -1.588 -1.061 -0.009
H 3.872 -1.254 -2.786
S 2.394 0.016 -1.606
N -0.880 -1.951 -0.693
O -1.512 0.083 3.150
N 0.318 -1.600 -1.161
F 0.565 1.791 -0.037
H -2.428 -0.172 3.279
C -1.169 0.245 0.264
C 0.780 -0.381 -0.946
H -2.117 2.067 3.015
H 2.927 -2.277 -1.659
O 2.201 1.026 -2.600
F -3.297 0.787 1.095
C -1.495 1.332 2.500
C 2.883 -1.479 -2.392
O 3.250 0.259 -0.487
H -1.962 2.203 0.590
H -2.551 -1.403 0.339
H 2.188 -1.713 -3.190
C -1.978 1.221 1.065

CS(=O)(=O)c1nncc(/C=N\O)c1C(=O)O, C7H7N3O5S

Rotational constants (GHz): 0.872, 0.363, 0.287

23
C7H7N3O5S
C -1.357 -1.739 -0.113
H 1.662 2.145 2.200
N -1.638 -1.181 -1.282
N -1.003 -0.061 -1.632
H -2.702 -2.866 3.160
C -0.415 -1.235 0.800
H -0.423 1.664 -3.508
N -0.910 -2.500 2.869
O -2.232 -2.437 2.441
C 0.243 -0.073 0.429
C -0.112 0.468 -0.814
O 0.929 1.775 1.688
H 0.931 -1.928 2.398
C -0.098 -1.919 2.068
H -1.902 -2.643 0.106
O 2.262 -0.039 1.694
S 0.682 1.948 -1.450
O 2.050 1.869 -1.028
H 1.106 2.599 -3.597
H 1.157 0.816 -3.456
C 1.279 0.542 1.323
O -0.119 3.078 -1.103
C 0.612 1.717 -3.193

CS(=O)(=O)c1nncc(S(N)(=O)=O)c1OC(F)(F)F, C6H6F3N3O5S2

Rotational constants (GHz): 0.516, 0.287, 0.210

25
C6H6F3N3O5S2
C -0.023 -0.028 0.198
O -1.347 0.319 0.231
O 0.882 -1.413 3.675
N 2.714 -0.442 0.056
C 1.400 1.457 -3.370
N -1.046 0.038 3.209
H 0.956 1.967 -4.223
H 2.571 -1.280 1.919
O -1.018 -2.279 2.308
H -2.035 -0.043 3.027
S -0.161 -1.225 2.724
C -2.326 -0.573 -0.143
H -0.780 0.398 4.111
O -0.408 2.490 -1.810
N 2.079 0.161 -0.948
C 0.776 0.366 -0.883
H 2.146 2.080 -2.889
F -3.072 -0.863 0.919
F -1.820 -1.687 -0.630
F -3.106 -0.006 -1.032
O -0.878 0.296 -2.875
C 2.013 -0.817 1.118
S 0.041 1.217 -2.281
C 0.632 -0.631 1.249
H 1.811 0.497 -3.661